## Bond dissociation enthalpies (computed, isolated molecules, 298.15 K, some bonds left out, from a machine-learned potential, ±2 kJ/mol)

### COC(=O)CC=CC(=O)CC1CC1

bond: radicals formed, bond dissociation enthalpy (kJ/mol)
C-H: COC(=O)CC=[C]C(=O)CC1CC1 + [H] (hydrogen atom), 464
C-H: COC(=O)C[C]=CC(=O)CC1CC1 + [H] (hydrogen atom), 455
C-H: COC(=O)CC=CC(=O)CC1[CH]C1 + [H] (hydrogen atom), 455
C-H: COC(=O)CC=CC(=O)C[C]1CC1 + [H] (hydrogen atom), 444
C-O: C[O] (methoxy radical) + O=[C]CC=CC(=O)CC1CC1, 421
C-C: [CH2]C(=O)OC + [CH]=CC(=O)CC1CC1, 405
C-C: [CH]=CCC(=O)OC + O=[C]CC1CC1, 404
C-C: [CH2]C(=O)C=CCC(=O)OC + [CH]1CC1, 388
C-O: [CH3] (methyl radical) + [O]C(=O)CC=CC(=O)CC1CC1, 371
C-H: COC(=O)CC=CC(=O)[CH]C1CC1 + [H] (hydrogen atom), 366
C-H: COC(=O)[CH]C=CC(=O)CC1CC1 + [H] (hydrogen atom), 339
C-C: COC(=O)CC=C[C]=O + [CH2]C1CC1, 338
C-C: CO[C]=O + [CH2]C=CC(=O)CC1CC1, 317

### COC(=O)CC=CC(=O)CCO

C-H: COC(=O)C[C]=CC(=O)CCO + [H] (hydrogen atom), 455
C-H: COC(=O)CC=[C]C(=O)CCO + [H] (hydrogen atom), 454
O-H: COC(=O)CC=CC(=O)CC[O] + [H] (hydrogen atom), 452
C-H: [CH2]OC(=O)CC=CC(=O)CCO + [H] (hydrogen atom), 424
C-O: C[O] (methoxy radical) + O=[C]CC=CC(=O)CCO, 422
C-C: [CH]=CCC(=O)OC + O=[C]CCO, 410
C-C: [CH2]C(=O)OC + [CH]=CC(=O)CCO, 408
C-O: [CH2]CC(=O)C=CCC(=O)OC + [OH] (hydroxyl radical), 404
C-H: COC(=O)CC=CC(=O)C[CH]O + [H] (hydrogen atom), 399
C-H: COC(=O)CC=CC(=O)[CH]CO + [H] (hydrogen atom), 393
C-O: [CH3] (methyl radical) + [O]C(=O)CC=CC(=O)CCO, 372
C-C: COC(=O)CC=C[C]=O + [CH2]CO, 362
C-C: [CH2]C(=O)C=CCC(=O)OC + [CH2]O, 350
C-H: COC(=O)[CH]C=CC(=O)CCO + [H] (hydrogen atom), 337
C-C: CO[C]=O + [CH2]C=CC(=O)CCO, 317

### COC(=O)CC=CC(=O)CF

C-H: COC(=O)CC=[C]C(=O)CF + [H] (hydrogen atom), 457
C-H: COC(=O)C[C]=CC(=O)CF + [H] (hydrogen atom), 456
C-F: [CH2]C(=O)C=CCC(=O)OC + [F] (fluorine atom), 434
C-O: C[O] (methoxy radical) + O=[C]CC=CC(=O)CF, 421
C-H: [CH2]OC(=O)CC=CC(=O)CF + [H] (hydrogen atom), 418
C-C: [CH2]C(=O)OC + [CH]=CC(=O)CF, 410
C-C: [CH]=CCC(=O)OC + O=[C]CF, 408
C-H: COC(=O)CC=CC(=O)[CH]F + [H] (hydrogen atom), 379
C-O: [CH3] (methyl radical) + [O]C(=O)CC=CC(=O)CF, 371
C-C: COC(=O)CC=C[C]=O + [CH2]F, 345
C-H: COC(=O)[CH]C=CC(=O)CF + [H] (hydrogen atom), 337
C-C: CO[C]=O + [CH2]C=CC(=O)CF, 311

### COC(=O)CC=CC(=O)CN(C)C

C-H: COC(=O)CC=[C]C(=O)CN(C)C + [H] (hydrogen atom), 454
C-H: COC(=O)C[C]=CC(=O)CN(C)C + [H] (hydrogen atom), 450
C-O: C[O] (methoxy radical) + CN(C)CC(=O)C=CC[C]=O, 421
C-H: [CH2]OC(=O)CC=CC(=O)CN(C)C + [H] (hydrogen atom), 417
C-C: [CH2]C(=O)OC + [CH]=CC(=O)CN(C)C, 406
C-C: [CH]=CCC(=O)OC + CN(C)C[C]=O, 397
C-H: [CH2]N(C)CC(=O)C=CCC(=O)OC + [H] (hydrogen atom), 389
C-O: [CH3] (methyl radical) + CN(C)CC(=O)C=CCC([O])=O, 368
C-H: COC(=O)[CH]C=CC(=O)CN(C)C + [H] (hydrogen atom), 338
C-N: C[N]CC(=O)C=CCC(=O)OC + [CH3] (methyl radical), 331
C-H: COC(=O)CC=CC(=O)[CH]N(C)C + [H] (hydrogen atom), 322
C-C: CO[C]=O + [CH2]C=CC(=O)CN(C)C, 313
C-C: COC(=O)CC=C[C]=O + [CH2]N(C)C, 312
C-N: [CH2]C(=O)C=CCC(=O)OC + C[N]C, 305

### COC(=O)CC=CC(=O)CNC(C)=O

C-H: COC(=O)CC=[C]C(=O)CNC(C)=O + [H] (hydrogen atom), 468
C-H: COC(=O)C[C]=CC(=O)CNC(C)=O + [H] (hydrogen atom), 458
N-H: COC(=O)CC=CC(=O)C[N]C(C)=O + [H] (hydrogen atom), 457
C-O: C[O] (methoxy radical) + CC(=O)NCC(=O)C=CC[C]=O, 422
C-H: [CH2]OC(=O)CC=CC(=O)CNC(C)=O + [H] (hydrogen atom), 418
C-C: [CH]=CCC(=O)OC + CC(=O)NC[C]=O, 416
C-H: [CH2]C(=O)NCC(=O)C=CCC(=O)OC + [H] (hydrogen atom), 412
C-C: [CH2]C(=O)OC + [CH]=CC(=O)CNC(C)=O, 409
C-N: COC(=O)CC=CC(=O)C[NH] + C[C]=O (acetyl radical), 408
C-N: [CH2]C(=O)C=CCC(=O)OC + CC([NH])=O, 383
C-O: [CH3] (methyl radical) + CC(=O)NCC(=O)C=CCC([O])=O, 373
C-C: COC(=O)CC=CC(=O)CN[C]=O + [CH3] (methyl radical), 372
C-H: COC(=O)[CH]C=CC(=O)CNC(C)=O + [H] (hydrogen atom), 341
C-H: COC(=O)CC=CC(=O)[CH]NC(C)=O + [H] (hydrogen atom), 336
C-C: COC(=O)CC=C[C]=O + [CH2]NC(C)=O, 330
C-C: CO[C]=O + [CH2]C=CC(=O)CNC(C)=O, 315

### COC(=O)CC=CC(=O)COC(C)=O

C-H: COC(=O)C[C]=CC(=O)COC(C)=O + [H] (hydrogen atom), 459
C-H: COC(=O)CC=[C]C(=O)COC(C)=O + [H] (hydrogen atom), 444
C-O: C[O] (methoxy radical) + CC(=O)OCC(=O)C=CC[C]=O, 422
C-O: COC(=O)CC=CC(=O)C[O] + C[C]=O (acetyl radical), 419
C-H: [CH2]OC(=O)CC=CC(=O)COC(C)=O + [H] (hydrogen atom), 418
C-H: [CH2]C(=O)OCC(=O)C=CCC(=O)OC + [H] (hydrogen atom), 415
C-C: [CH]=CCC(=O)OC + CC(=O)OC[C]=O, 408
C-C: [CH2]C(=O)OC + [CH]=CC(=O)COC(C)=O, 406
C-C: COC(=O)CC=CC(=O)CO[C]=O + [CH3] (methyl radical), 402
C-H: COC(=O)CC=CC(=O)[CH]OC(C)=O + [H] (hydrogen atom), 377
C-O: [CH3] (methyl radical) + CC(=O)OCC(=O)C=CCC([O])=O, 372
C-C: COC(=O)CC=C[C]=O + [CH2]OC(C)=O, 342
C-O: [CH2]C(=O)C=CCC(=O)OC + CC([O])=O, 341
C-H: COC(=O)[CH]C=CC(=O)COC(C)=O + [H] (hydrogen atom), 339
C-C: CO[C]=O + [CH2]C=CC(=O)COC(C)=O, 319

### COC(=O)CC=CC(=O)CS

C-H: COC(=O)CC=[C]C(=O)CS + [H] (hydrogen atom), 459
C-H: COC(=O)C[C]=CC(=O)CS + [H] (hydrogen atom), 456
C-O: C[O] (methoxy radical) + O=[C]CC=CC(=O)CS, 422
C-H: [CH2]OC(=O)CC=CC(=O)CS + [H] (hydrogen atom), 417
C-C: [CH2]C(=O)OC + [CH]=CC(=O)CS, 406
C-C: [CH]=CCC(=O)OC + O=[C]CS, 405
C-O: [CH3] (methyl radical) + [O]C(=O)CC=CC(=O)CS, 372
S-H: COC(=O)CC=CC(=O)C[S] + [H] (hydrogen atom), 366
C-H: COC(=O)CC=CC(=O)[CH]S + [H] (hydrogen atom), 341
C-H: COC(=O)[CH]C=CC(=O)CS + [H] (hydrogen atom), 338
C-C: COC(=O)CC=C[C]=O + [CH2]S, 321
C-C: CO[C]=O + [CH2]C=CC(=O)CS, 316
C-S: [CH2]C(=O)C=CCC(=O)OC + [SH] (sulfanyl radical), 285

### COC(=O)CC=CC(=O)CS(C)(=O)=O

C-H: COC(=O)C[C]=CC(=O)CS(C)(=O)=O + [H] (hydrogen atom), 455
C-H: COC(=O)CC=[C]C(=O)CS(C)(=O)=O + [H] (hydrogen atom), 452
C-H: [CH2]S(=O)(=O)CC(=O)C=CCC(=O)OC + [H] (hydrogen atom), 441
C-O: C[O] (methoxy radical) + CS(=O)(=O)CC(=O)C=CC[C]=O, 422
C-C: [CH]=CCC(=O)OC + CS(=O)(=O)C[C]=O, 419
C-H: [CH2]OC(=O)CC=CC(=O)CS(C)(=O)=O + [H] (hydrogen atom), 418
C-H: COC(=O)CC=CC(=O)[CH]S(C)(=O)=O + [H] (hydrogen atom), 416
C-C: [CH2]C(=O)OC + [CH]=CC(=O)CS(C)(=O)=O, 410
C-O: [CH3] (methyl radical) + CS(=O)(=O)CC(=O)C=CCC([O])=O, 373
C-C: COC(=O)CC=C[C]=O + [CH2]S(C)(=O)=O, 359
C-H: COC(=O)[CH]C=CC(=O)CS(C)(=O)=O + [H] (hydrogen atom), 343
C-C: CO[C]=O + [CH2]C=CC(=O)CS(C)(=O)=O, 316
C-S: COC(=O)CC=CC(=O)C[S](=O)=O + [CH3] (methyl radical), 310
C-S: [CH2]C(=O)C=CCC(=O)OC + C[S](=O)=O, 274